**Effects of one substituent (calculated, isolated molecules, 298.15 K, from a machine-learned potential, ±0.5 kcal/mol)**

**Bond dissociation enthalpy**

{"substituent": "dimethylamino", "molecule": "CN(C)C(Cc1ccco1)N=O", "product": "CN(C)C([CH]c1ccco1)N=O + [H]", "bond_dissociation_enthalpy_kcal_per_mol": 84.0}
{"substituent": "silyl", "molecule": "O=NC([SiH3])Cc1ccco1", "product": "O=NC([SiH3])[CH]c1ccco1 + [H]", "bond_dissociation_enthalpy_kcal_per_mol": 83.0}
{"substituent": "acetyl", "molecule": "CC(=O)C(Cc1ccco1)N=O", "product": "CC(=O)C([CH]c1ccco1)N=O + [H]", "bond_dissociation_enthalpy_kcal_per_mol": 86.4}
{"substituent": "4-fluorophenyl", "molecule": "O=NC(Cc1ccco1)c1ccc(F)cc1", "product": "O=NC([CH]c1ccco1)c1ccc(F)cc1 + [H]", "bond_dissociation_enthalpy_kcal_per_mol": 83.7}
{"substituent": "H", "molecule": "O=NCCc1ccco1", "product": "O=NC[CH]c1ccco1 + [H]", "bond_dissociation_enthalpy_kcal_per_mol": 85.1}
{"substituent": "phenoxy", "molecule": "O=NC(Cc1ccco1)Oc1ccccc1", "product": "O=NC([CH]c1ccco1)Oc1ccccc1 + [H]", "bond_dissociation_enthalpy_kcal_per_mol": 85.4}
{"substituent": "ethynyl", "molecule": "C#CC(Cc1ccco1)N=O", "product": "C#CC([CH]c1ccco1)N=O + [H]", "bond_dissociation_enthalpy_kcal_per_mol": 83.8}
{"substituent": "4-aminophenyl", "molecule": "Nc1ccc(C(Cc2ccco2)N=O)cc1", "product": "Nc1ccc(C([CH]c2ccco2)N=O)cc1 + [H]", "bond_dissociation_enthalpy_kcal_per_mol": 83.8}

**Deprotonation enthalpy**

{"substituent": "carbamoyl", "molecule": "C=CN1CCC(C(N)=O)CC1=O", "product": "C=CN1CC[C-](C(N)=O)CC1=O", "deprotonation_enthalpy_kcal_per_mol": 363.6}
{"substituent": "formyl", "molecule": "C=CN1CCC(C=O)CC1=O", "product": "C=CN1CC[C-](C=O)CC1=O", "deprotonation_enthalpy_kcal_per_mol": 351.8}
{"substituent": "acetyl", "molecule": "C=CN1CCC(C(C)=O)CC1=O", "product": "C=CN1CC[C-](C(C)=O)CC1=O", "deprotonation_enthalpy_kcal_per_mol": 356.4}
{"substituent": "methoxycarbonyl", "molecule": "C=CN1CCC(C(=O)OC)CC1=O", "product": "C=CN1CC[C-](C(=O)OC)CC1=O", "deprotonation_enthalpy_kcal_per_mol": 360.0}
{"substituent": "nitro", "molecule": "C=CN1CCC([N+](=O)[O-])CC1=O", "product": "C=CN1CC[C-]([N+](=O)[O-])CC1=O", "deprotonation_enthalpy_kcal_per_mol": 345.9}
{"substituent": "methylsulfonyl", "molecule": "C=CN1CCC(S(C)(=O)=O)CC1=O", "product": "C=CN1CC[C-](S(C)(=O)=O)CC1=O", "deprotonation_enthalpy_kcal_per_mol": 358.1}
{"substituent": "cyano", "molecule": "C=CN1CCC(C#N)CC1=O", "product": "C=CN1CC[C-](C#N)CC1=O", "deprotonation_enthalpy_kcal_per_mol": 361.6}
{"substituent": "carboxy", "molecule": "C=CN1CCC(C(=O)O)CC1=O", "product": "C=CN1CC[C-](C(=O)O)CC1=O", "deprotonation_enthalpy_kcal_per_mol": 356.8}

{"substituent": "carboxymethyl", "molecule": "O=C(O)CCC(=O)C(=O)O", "product": "O=C(O)C[CH-]C(=O)C(=O)O", "deprotonation_enthalpy_kcal_per_mol": 321.1}
{"substituent": "ethyl", "molecule": "CCCC(=O)C(=O)O", "product": "CC[CH-]C(=O)C(=O)O", "deprotonation_enthalpy_kcal_per_mol": 339.9}
{"substituent": "4-methoxyphenyl", "molecule": "COc1ccc(CC(=O)C(=O)O)cc1", "product": "COc1ccc([CH-]C(=O)C(=O)O)cc1", "deprotonation_enthalpy_kcal_per_mol": 328.7}
{"substituent": "propargyl", "molecule": "C#CCCC(=O)C(=O)O", "product": "C#CC[CH-]C(=O)C(=O)O", "deprotonation_enthalpy_kcal_per_mol": 335.8}
{"substituent": "fluoro", "molecule": "O=C(O)C(=O)CF", "product": "O=C(O)C(=O)[CH-]F", "deprotonation_enthalpy_kcal_per_mol": 334.4}
{"substituent": "tert-butyl", "molecule": "CC(C)(C)CC(=O)C(=O)O", "product": "CC(C)(C)[CH-]C(=O)C(=O)O", "deprotonation_enthalpy_kcal_per_mol": 337.8}
{"substituent": "2-hydroxyethyl", "molecule": "O=C(O)C(=O)CCCO", "product": "O=C(O)C(=O)[CH-]CCO", "deprotonation_enthalpy_kcal_per_mol": 335.2}
{"substituent": "oxiranyl", "molecule": "O=C(O)C(=O)CC1CO1", "product": "O=C(O)C(=O)[CH-]C1CO1", "deprotonation_enthalpy_kcal_per_mol": 331.8}